# Geometry and vibrations, calculated (isolated molecules, Å, at the energy minimum)

## C#Cc1ncccc1-c1ccccc1, C13H9N

Vibrational wavenumbers, cm⁻¹: 52, 80, 96, 137, 155, 269, 296, 323, 372, 411, 470, 521, 541, 573, 580, 625, 633, 646, 658, 710, 714, 768, 793, 823, 829, 859, 935, 969, 989, 1001, 1006, 1013, 1022, 1055, 1087, 1101, 1134, 1174, 1202, 1205, 1257, 1273, 1308, 1332, 1357, 1447, 1478, 1486, 1537, 1598, 1626, 1629, 1654, 2169, 3176, 3178, 3184, 3188, 3194, 3202, 3210, 3211, 3462
Zero-point energy: 111.5 kcal/mol
Entropy at 298.15 K (vibrations below 60 cm^-1 counted as 60): 434.4 J/(mol K)
Rotational constants (GHz): 1.317, 0.530, 0.407

23
C#Cc1ncccc1-c1ccccc1 C13H9N
H 1.4025 -4.3936 -0.9198
C 0.0921 1.2090 1.1912
H -0.0035 3.0309 2.3116
H 0.8961 0.7976 1.7848
H -1.8969 -1.7629 -0.1736
C -0.8399 -1.9511 -0.3042
H -1.0532 -4.0602 -0.6813
C -0.3749 -3.2258 -0.5802
C -0.4359 0.4639 0.1351
C 1.4250 -1.1933 -0.3449
H -2.7882 2.6751 -0.9214
C -0.4163 2.4674 1.4869
H -1.8446 3.9815 0.9579
C 0.9961 -3.4121 -0.7140
C -1.4820 1.0035 -0.6167
H 4.0136 1.4541 -0.2417
C -1.4538 3.0003 0.7290
C 2.4234 -0.1619 -0.2895
N 1.8840 -2.4276 -0.6065
C -1.9856 2.2654 -0.3245
C 3.2689 0.6978 -0.2642
C 0.0615 -0.8955 -0.1692
H -1.8884 0.4376 -1.4447

## C#CCc1nccc(CC#N)n1, C9H7N3

Vibrational wavenumbers, cm⁻¹: 21, 32, 86, 122, 181, 213, 252, 313, 347, 390, 396, 443, 459, 566, 640, 648, 657, 666, 770, 829, 849, 910, 940, 959, 963, 1004, 1013, 1013, 1126, 1195, 1224, 1232, 1289, 1295, 1327, 1354, 1440, 1458, 1469, 1484, 1614, 1626, 2180, 2305, 3072, 3074, 3115, 3129, 3184, 3219, 3465
Zero-point energy: 88.0 kcal/mol
Entropy at 298.15 K (vibrations below 60 cm^-1 counted as 60): 432.9 J/(mol K)
Rotational constants (GHz): 2.193, 0.500, 0.446

19
C#CCc1nccc(CC#N)n1 C9H7N3
C 1.8128 1.7336 0.4102
H 0.1255 -1.7922 2.5982
H -1.8087 -2.0243 1.0149
C 3.7218 0.8451 -1.2263
C -1.0709 -1.2460 0.8929
H -2.7446 0.6681 -1.1315
C -1.1455 -0.3190 -0.1343
C -3.2333 -1.3591 -0.9912
H -1.7975 -0.3859 -2.1585
H 1.3468 2.6213 -0.0142
C 0.7597 0.6723 0.6036
H 2.2428 1.9818 1.3785
C 0.0012 -1.1138 1.7645
C 2.8656 1.2581 -0.4867
N 0.9231 -0.1614 1.6335
N -0.2342 0.6449 -0.2835
C -2.2448 -0.2994 -1.1688
N -4.0000 -2.2078 -0.8261
H 4.4801 0.4836 -1.8751

## C=C(C(N)=O)C(F)(F)[C@@H]1CCCS1, C8H11F2NOS

Vibrational wavenumbers, cm⁻¹: 52, 70, 89, 101, 135, 174, 214, 254, 297, 309, 338, 345, 382, 427, 445, 498, 521, 570, 580, 598, 656, 702, 720, 748, 804, 811, 858, 882, 910, 922, 986, 1003, 1036, 1072, 1087, 1092, 1131, 1141, 1174, 1203, 1218, 1267, 1295, 1309, 1348, 1361, 1379, 1403, 1450, 1488, 1496, 1514, 1634, 1683, 1749, 3056, 3064, 3068, 3085, 3106, 3121, 3135, 3167, 3266, 3599, 3733
Zero-point energy: 117.7 kcal/mol
Entropy at 298.15 K (vibrations below 60 cm^-1 counted as 60): 466.5 J/(mol K)
Rotational constants (GHz): 0.852, 0.727, 0.617

24
C=C(C(N)=O)C(F)(F)[C@@H]1CCCS1 C8H11F2NOS
C 0.2367 -1.2544 0.7675
F -0.0685 -2.3552 -1.2791
H 1.4118 -0.2936 -1.7996
H 2.0523 -1.6436 1.7225
C 1.4557 -1.7883 0.8339
C -0.2673 2.3812 -0.5067
O 0.4819 0.3288 2.5175
N -1.4842 -0.7852 2.4222
H 1.8152 2.1856 -1.0642
S -1.6489 1.1932 -0.5217
C -0.2512 -0.4688 1.9603
H 0.5487 0.9304 -2.7238
C 0.6476 0.4810 -1.7354
H -0.4156 3.1034 -1.3076
F -1.8576 -1.8021 -0.1729
H -1.8577 -0.1856 3.1362
H 1.8632 -2.3670 0.0195
H -0.2729 2.8976 0.4499
H -1.2576 -0.4481 -2.2334
C -0.7065 -0.1239 -1.3511
C 0.9954 1.5586 -0.7136
H 1.2917 1.1121 0.2339
C -0.5875 -1.3747 -0.4859
H -2.1247 -1.2815 1.8316

## C[S@@](=O)/C=[O+]/[O-], C2H4O3S

Vibrational wavenumbers, cm⁻¹: 48, 154, 190, 240, 288, 342, 391, 461, 688, 784, 826, 950, 972, 997, 1129, 1261, 1336, 1369, 1452, 1472, 3044, 3154, 3156, 3158
Zero-point energy: 39.8 kcal/mol
Entropy at 298.15 K (vibrations below 60 cm^-1 counted as 60): 351.9 J/(mol K)
Rotational constants (GHz): 6.846, 1.634, 1.441

10
C[S@@](=O)/C=[O+]/[O-] C2H4O3S
H -0.4304 -0.5591 1.6641
O 1.4765 2.5327 -1.3426
H -0.3407 1.7038 0.0802
S -0.5493 -0.7043 -0.7156
C 0.0089 -1.2155 0.9163
H -0.3525 -2.2325 1.0511
O 1.0141 1.2763 -1.3871
O -2.0148 -0.5618 -0.6407
H 1.0967 -1.1918 0.9484
C 0.0915 0.9522 -0.5743